Conformers (calculated, isolated molecules, atoms numbered as in the SMILES, hydrogens last, ±0.4 kJ/mol):

N#CC/C=N/OC(=O)C[C@@H]1CO1

conformer	shape	energy above the lowest (kJ/mol)
1	C2-C3-C4-N5 126°; C4-N5-O6-C7 -179°; N5-O6-C7-O8 2°; O6-C7-C9-C10 -180°; C7-C9-C10-C11 -94°	0.00
2	C2-C3-C4-N5 -127°; C4-N5-O6-C7 178°; N5-O6-C7-O8 -2°; O6-C7-C9-C10 174°; C7-C9-C10-C11 -95°	0.06
3	C2-C3-C4-N5 126°; C4-N5-O6-C7 -175°; N5-O6-C7-O8 3°; O6-C7-C9-C10 -156°; C7-C9-C10-C11 152°	0.13
4	C2-C3-C4-N5 -125°; C4-N5-O6-C7 -177°; N5-O6-C7-O8 -179°; O6-C7-C9-C10 179°; C7-C9-C10-C11 -95°	1.74

N#CC/C=N/OC(=O)Cc1ccncc1

conformer	shape	energy above the lowest (kJ/mol)
1	C2-C3-C4-N5 -125°; C4-N5-O6-C7 178°; N5-O6-C7-O8 1°; O6-C7-C9-C10 86°; C7-C9-C10-C11 -117°	0.00
2	C2-C3-C4-N5 126°; C4-N5-O6-C7 -176°; N5-O6-C7-O8 0°; O6-C7-C9-C10 -83°; C7-C9-C10-C11 113°	0.02
3	C2-C3-C4-N5 127°; C4-N5-O6-C7 -174°; N5-O6-C7-O8 0°; O6-C7-C9-C10 -82°; C7-C9-C10-C11 111°	0.03
4	C2-C3-C4-N5 127°; C4-N5-O6-C7 174°; N5-O6-C7-O8 1°; O6-C7-C9-C10 82°; C7-C9-C10-C11 66°	0.79
5	C2-C3-C4-N5 128°; C4-N5-O6-C7 -169°; N5-O6-C7-O8 8°; O6-C7-C9-C10 94°; C7-C9-C10-C11 62°	0.97

N#CCCC(=O)O/N=C\[C@@H]1CO1

conformer	shape	energy above the lowest (kJ/mol)
1	C2-C3-C4-C5 -179°; C3-C4-C5-O6 0°; C4-C5-O7-N8 2°; C5-O7-N8-C9 -177°; N8-C9-C10-C11 -136°	0.00
2	C2-C3-C4-C5 72°; C3-C4-C5-O6 6°; C4-C5-O7-N8 -2°; C5-O7-N8-C9 -179°; N8-C9-C10-C11 -135°	3.46
3	C2-C3-C4-C5 -64°; C3-C4-C5-O6 -78°; C4-C5-O7-N8 -179°; C5-O7-N8-C9 147°; N8-C9-C10-C11 -129°	3.95
4	C2-C3-C4-C5 63°; C3-C4-C5-O6 82°; C4-C5-O7-N8 -12°; C5-O7-N8-C9 154°; N8-C9-C10-C11 -123°	6.92

N#CCCC(=O)O/N=C/CCO

conformer	shape	energy above the lowest (kJ/mol)
1	C2-C3-C4-C5 180°; C3-C4-C5-O6 -2°; C4-C5-O7-N8 -177°; C5-O7-N8-C9 -170°; N8-C9-C10-C11 3°; hydrogen bond O12-H···N8 2.21 Å	0.00
2	C2-C3-C4-C5 178°; C3-C4-C5-O6 3°; C4-C5-O7-N8 -2°; C5-O7-N8-C9 174°; N8-C9-C10-C11 1°; hydrogen bond O12-H···N8 2.26 Å	6.07
3	C2-C3-C4-C5 180°; C3-C4-C5-O6 -2°; C4-C5-O7-N8 -179°; C5-O7-N8-C9 -176°; N8-C9-C10-C11 -119°	8.04
4	C2-C3-C4-C5 -72°; C3-C4-C5-O6 -5°; C4-C5-O7-N8 5°; C5-O7-N8-C9 -177°; N8-C9-C10-C11 7°; hydrogen bond O12-H···N8 2.20 Å	9.99
5	C2-C3-C4-C5 179°; C3-C4-C5-O6 1°; C4-C5-O7-N8 -180°; C5-O7-N8-C9 179°; N8-C9-C10-C11 123°	10.84

N#CCCC(=O)O/N=C\CCO

conformer	shape	energy above the lowest (kJ/mol)
1	C2-C3-C4-C5 -73°; C3-C4-C5-O6 -156°; C4-C5-O7-N8 -179°; C5-O7-N8-C9 -169°; N8-C9-C10-C11 80°; hydrogen bond O12-H···N1 2.11 Å	0.00
2	C2-C3-C4-C5 -62°; C3-C4-C5-O6 -81°; C4-C5-O7-N8 -176°; C5-O7-N8-C9 157°; N8-C9-C10-C11 -126°; hydrogen bond O12-H···N1 2.09 Å	0.50
3	C2-C3-C4-C5 -178°; C3-C4-C5-O6 23°; C4-C5-O7-N8 -169°; C5-O7-N8-C9 -114°; N8-C9-C10-C11 95°; hydrogen bond O12-H···O6 2.12 Å	4.71
4	C2-C3-C4-C5 72°; C3-C4-C5-O6 7°; C4-C5-O7-N8 -3°; C5-O7-N8-C9 176°; N8-C9-C10-C11 84°	9.32

N#CCCC(=O)O/N=C\CCl

conformer	shape	energy above the lowest (kJ/mol)
1	C2-C3-C4-C5 179°; C3-C4-C5-O6 1°; C4-C5-O7-N8 -2°; C5-O7-N8-C9 178°; N8-C9-C10-Cl11 -179°	0.00
2	C2-C3-C4-C5 72°; C3-C4-C5-O6 6°; C4-C5-O7-N8 -2°; C5-O7-N8-C9 179°; N8-C9-C10-Cl11 179°	3.33
3	C2-C3-C4-C5 180°; C3-C4-C5-O6 1°; C4-C5-O7-N8 179°; C5-O7-N8-C9 -178°; N8-C9-C10-Cl11 109°	5.49